## Conformers, calculated (isolated molecules, atoms numbered as in the SMILES, hydrogens last, machine-learned potential, ±0.004 eV)

### O/N=C/[C@@H]1C[C@H](COc2cccc3c2NCC3)C[C@H]2CCC[C@H]2C1

conformer	shape	ΔE (eV)
1	H25-O1-N2-C3 179°; N2-C3-C4-C5 7°; C5-C6-C7-O8 171°; C6-C7-O8-C9 174°; C7-O8-C9-C10 4°	0.000
2	H25-O1-N2-C3 -180°; N2-C3-C4-C5 -118°; C5-C6-C7-O8 58°; C6-C7-O8-C9 -179°; C7-O8-C9-C10 -2°	0.029
3	H25-O1-N2-C3 180°; N2-C3-C4-C5 7°; C5-C6-C7-O8 172°; C6-C7-O8-C9 -80°; C7-O8-C9-C10 0°	0.033
4	H25-O1-N2-C3 180°; N2-C3-C4-C5 4°; C5-C6-C7-O8 -65°; C6-C7-O8-C9 -179°; C7-O8-C9-C10 0°	0.055
5	H25-O1-N2-C3 180°; N2-C3-C4-C5 121°; C5-C6-C7-O8 59°; C6-C7-O8-C9 178°; C7-O8-C9-C10 101°	0.096

### O/N=C/[C@@H]1C[C@H](COc2cccnn2)N1

conformer	shape	ΔE (eV)
1	H16-O1-N2-C3 180°; N2-C3-C4-C5 -126°; C5-C6-C7-O8 -172°; C6-C7-O8-C9 -82°; C7-O8-C9-C10 -178°	0.000
2	H16-O1-N2-C3 179°; N2-C3-C4-C5 -127°; C5-C6-C7-O8 -172°; C6-C7-O8-C9 -80°; C7-O8-C9-C10 179°	0.001
3	H16-O1-N2-C3 179°; N2-C3-C4-C5 -126°; C5-C6-C7-O8 72°; C6-C7-O8-C9 -180°; C7-O8-C9-C10 179°	0.014
4	H16-O1-N2-C3 180°; N2-C3-C4-C5 -125°; C5-C6-C7-O8 -44°; C6-C7-O8-C9 -179°; C7-O8-C9-C10 178°	0.029
5	H16-O1-N2-C3 -179°; N2-C3-C4-C5 -19°; C5-C6-C7-O8 -172°; C6-C7-O8-C9 -80°; C7-O8-C9-C10 -180°	0.060